Calculated positions (Å) and forces (eV/Å, ±0.009), a distorted molecule. Atoms in the order of the SMILES, hydrogens last

# CCCCON=O

Energy above the relaxed shape: 0.352 eV

atom x y z Fx Fy Fz
C1 -0.735 1.906 -1.083 2.286 -0.109 -1.066
C2 0.071 0.871 -0.237 -1.127 0.405 -0.206
C3 -0.269 -0.548 -0.594 -0.791 -1.148 -0.333
C4 0.483 -1.642 0.159 -0.565 1.463 0.840
O5 0.077 -1.559 1.542 -0.564 -0.366 1.002
N6 1.091 -1.041 2.381 1.367 0.311 -0.741
O7 0.817 -0.952 3.517 -0.882 -0.347 -0.390
H8 -0.489 1.745 -2.218 -0.636 0.501 2.045
H9 -1.780 1.749 -0.888 -0.488 0.115 -0.157
H10 -0.418 2.939 -0.757 -0.532 -1.044 -0.597
H11 -0.233 1.034 0.776 -0.008 0.140 0.827
H12 1.133 1.022 -0.270 0.579 0.229 -0.260
H13 -1.361 -0.753 -0.501 0.652 0.288 0.106
H14 -0.055 -0.707 -1.634 0.150 -0.081 -0.772
H15 0.258 -2.641 -0.151 -0.270 -0.430 -0.316
H16 1.537 -1.478 0.106 0.828 0.075 0.016